**Conformers (calculated, gas phase, atoms numbered as in the SMILES, hydrogens last, ±0.1 kcal/mol)**

N#C[C@H]1N[C@H](NN)C[C@@H](NC(=O)[C@H]2CNCCSC2)[C@@H]1S(N)(=O)=O

conformer: shape | relative energy (kcal/mol)
1: N4-C5-N6-N7 72°; C5-N6-N7-H29 -81°; C8-C9-N10-C11 -164°; C9-N10-C11-O12 7°; N10-C11-C13-C14 112°; C2 on C3 axial; N6 on C5 equatorial; N10 on C9 axial; S21 on C20 axial | 0.00
2: N4-C5-N6-N7 -55°; C5-N6-N7-H29 97°; C8-C9-N10-C11 -85°; C9-N10-C11-O12 -6°; N10-C11-C13-C14 123°; C2 on C3 axial; N6 on C5 equatorial; N10 on C9 axial; S21 on C20 axial | 1.40
3: N4-C5-N6-N7 73°; C5-N6-N7-H29 -39°; C8-C9-N10-C11 -173°; C9-N10-C11-O12 6°; N10-C11-C13-C14 -137°; C2 on C3 axial; N6 on C5 equatorial; N10 on C9 axial; S21 on C20 axial; hydrogen bond N4-H···O24 2.23 Å | 1.54
4: N4-C5-N6-N7 74°; C5-N6-N7-H29 -89°; C8-C9-N10-C11 -78°; C9-N10-C11-O12 13°; N10-C11-C13-C14 87°; C2 on C3 equatorial; N6 on C5 axial; N10 on C9 equatorial; S21 on C20 equatorial; hydrogen bond N10-H···O23 2.04 Å | 2.83
5: N4-C5-N6-N7 73°; C5-N6-N7-H29 -152°; C8-C9-N10-C11 -80°; C9-N10-C11-O12 -5°; N10-C11-C13-C14 -57°; C2 on C3 axial; N6 on C5 equatorial; N10 on C9 axial; S21 on C20 axial; hydrogen bond N4-H···O24 2.29 Å | 4.25

N#C[C@H]1N[C@]2(O)NNC[C@H]2O1

1: N4-C5-O6-H14 64° | 0.00
2: N4-C5-O6-H14 -113° | 0.03
3: N4-C5-O6-H14 -175° | 1.43
4: N4-C5-O6-H14 -62° | 2.62
5: N4-C5-O6-H14 -158° | 4.73

N#C[C@H]1N[C@@]2(O)NNC[C@H]2O1

1: N4-C5-O6-H14 92° | 0.00
2: N4-C5-O6-H14 95° | 3.10
3: N4-C5-O6-H14 74° | 3.94
4: N4-C5-O6-H14 42° | 5.94
5: N4-C5-O6-H14 35° | 6.14

N#C[C@H]1N[C@H]2CC[C@H](CC(F)(F)F)[C@@]12NO

1: C7-C8-C9-C10 65°; C8-C9-C10-F11 172°; C8-C14-N15-O16 -179°; C14-N15-O16-H28 127° | 0.00
2: C7-C8-C9-C10 169°; C8-C9-C10-F11 -60°; C8-C14-N15-O16 -176°; C14-N15-O16-H28 127° | 0.27
3: C7-C8-C9-C10 135°; C8-C9-C10-F11 62°; C8-C14-N15-O16 84°; C14-N15-O16-H28 -110° | 0.31
4: C7-C8-C9-C10 63°; C8-C9-C10-F11 51°; C8-C14-N15-O16 -164°; C14-N15-O16-H28 -131° | 0.49
5: C7-C8-C9-C10 68°; C8-C9-C10-F11 -73°; C8-C14-N15-O16 77°; C14-N15-O16-H28 -132° | 0.51